Calculated positions (Å) and forces (eV/Å, ±0.009), distorted molecules. Atoms in the order of the SMILES, hydrogens last

**CC(=O)CC/C(O)=C\C(C)(C)C**

Energy above the relaxed shape: 1.396 eV

atom x y z Fx Fy Fz
C1 -3.133 -3.012 -0.517 -1.273 -0.463 1.296
C2 -1.964 -2.270 -1.072 1.205 -0.690 -2.870
O3 -1.262 -2.744 -2.017 -1.858 1.053 2.641
C4 -1.747 -0.862 -0.541 2.829 -1.051 -0.122
C5 -0.606 -0.111 -1.316 0.237 -0.156 3.849
C6 0.760 -0.614 -0.824 -1.290 -1.013 -3.072
O7 1.228 -1.749 -1.492 0.331 0.655 0.813
C8 1.595 0.004 -0.042 1.879 1.940 2.593
C9 1.390 1.414 0.699 2.471 -3.118 1.792
C10 1.455 2.554 -0.228 0.145 1.151 -0.861
C11 2.662 1.499 1.697 -2.509 -0.608 -0.180
C12 0.172 1.413 1.611 -2.149 1.691 -2.716
H13 -3.330 -4.022 -1.051 0.627 1.676 1.309
H14 -4.090 -2.376 -0.622 1.485 -0.834 0.132
H15 -2.928 -3.042 0.656 -0.644 -0.496 -2.400
H16 -2.629 -0.322 -0.663 -1.737 0.788 0.134
H17 -1.448 -0.930 0.536 -0.537 0.149 -0.782
H18 -0.729 0.950 -1.043 0.208 -0.451 -0.421
H19 -0.703 -0.261 -2.333 -0.171 -0.201 -2.135
H20 0.507 -2.226 -1.901 -0.574 0.014 -0.057
H21 2.573 -0.517 0.170 -1.162 0.666 -0.325
H22 0.602 2.506 -0.911 0.353 0.103 -0.374
H23 1.292 3.475 0.352 0.380 -0.035 -0.244
H24 2.445 2.590 -0.778 -1.315 0.046 0.524
H25 3.589 1.435 1.178 0.689 0.109 -0.357
H26 2.564 0.684 2.421 0.235 -0.106 -0.272
H27 2.550 2.390 2.292 0.310 0.639 -0.009
H28 0.093 2.309 2.247 0.068 -0.169 -0.424
H29 0.048 0.585 2.209 0.452 -1.974 1.449
H30 -0.779 1.327 0.946 1.317 0.686 1.089

**FC[C@@H]1C[C@@H]1c1ccc(F)cc1**

Energy above the relaxed shape: 1.778 eV

atom x y z Fx Fy Fz
F1 -2.246 0.956 -1.650 -0.241 -0.637 1.180
C2 -2.282 0.889 -0.205 2.955 -0.006 -0.806
C3 -2.124 -0.583 0.329 -2.840 4.726 -1.900
C4 -1.482 -0.762 1.646 -0.353 3.402 2.931
C5 -0.830 -1.133 0.438 3.227 -4.650 -1.594
C6 0.430 -0.480 -0.038 0.324 0.084 5.787
C7 0.650 -0.211 -1.291 -1.065 -1.253 -6.030
C8 1.872 0.309 -1.741 -1.293 0.292 -3.471
C9 2.749 0.676 -0.817 3.368 1.850 -0.877
F10 3.959 1.264 -1.273 -1.623 -0.869 0.824
C11 2.580 0.551 0.538 -0.461 -0.836 -0.484
C12 1.449 -0.065 0.961 -2.680 -1.268 0.790
H13 -1.397 1.567 0.063 -1.161 -1.191 0.087
H14 -3.171 1.401 0.051 -1.070 0.075 0.532
H15 -2.997 -1.108 0.032 -0.299 -0.975 -0.010
H16 -1.170 0.184 2.210 -0.346 -1.346 -1.094
H17 -1.930 -1.441 2.297 -0.340 -1.266 0.810
H18 -0.898 -2.288 0.312 0.688 1.978 -0.072
H19 -0.124 -0.611 -2.110 1.714 1.222 1.928
H20 2.037 0.492 -2.868 -0.094 -0.349 2.167
H21 3.394 0.743 1.146 1.240 0.669 1.310
H22 1.256 -0.274 2.078 0.349 0.347 -2.007